A relaxed molecule, calculated positions (nm). Atoms in the order of the SMILES, hydrogens last

C#CCC(=O)C(=O)C=O

atom	x (nm)	y (nm)	z (nm)
C1	0.1861	0.1546	-0.0883
C2	0.0820	0.1544	-0.0277
C3	-0.0456	0.1461	0.0426
C4	-0.1082	0.0100	0.0205
O5	-0.2208	-0.0081	-0.0181
C6	-0.0243	-0.1110	0.0612
O7	0.0303	-0.1154	0.1687
C8	-0.0151	-0.2288	-0.0347
O9	-0.0360	-0.2168	-0.1525
H10	0.2779	0.1569	-0.1416
H11	-0.0296	0.1586	0.1499
H12	-0.1157	0.2218	0.0080
H13	0.0190	-0.3224	0.0122

Bonds of each atom but hydrogen, with their lengths:
C1: C2 0.1205, H10 0.1062
C2: C1 0.1205, C3 0.1459
C3: C2 0.1459, C4 0.1514, H11 0.1092, H12 0.1088
C4: C3 0.1514, O5 0.1204, C6 0.1528
O5: C4 0.1204
C6: C4 0.1528, O7 0.1207, C8 0.1522
O7: C6 0.1207
C8: C6 0.1522, O9 0.1202, H13 0.1101
O9: C8 0.1202

Double bonds: C4=O5, C6=O7, C8=O9
Triple bond: C1#C2